Computed reaction energies (isolated molecules, 298.15 K, ±0.8 kcal/mol)

reaction: type, heat of reaction (kcal/mol), Gibbs energy of reaction (kcal/mol)
CN(C)c1cnc(Cc2ccccc2)nc1 + chlorine (ClCl) -> CN(C)c1cnc(Cc2ccc(Cl)cc2)nc1 + hydrogen chloride (Cl): chlorination of the aromatic ring, -29.8, -29.2
CN(C)c1cnc(Cc2ccccc2)nc1 + nitric acid (O[N+](=O)[O-]) -> CN(C)c1cnc(Cc2ccc([N+](=O)[O-])cc2)nc1 + water (O): nitration of the aromatic ring with nitric acid, -31.7, -30.1
CN(C)c1cnc(Cc2ccccc2)nc1 + chlorine (ClCl) -> CN(C)c1cnc(C(Cl)c2ccccc2)nc1 + hydrogen chloride (Cl): chlorination of a saturated carbon, -27.2, -26.5
CN(C)c1cnc(Cc2ccccc2)nc1 + nitric acid (O[N+](=O)[O-]) -> CN(C)c1cnc(Cc2ccccc2)nc1[N+](=O)[O-] + water (O): nitration of the aromatic ring with nitric acid, -24.2, -22.4
CN(C)c1cnc(F)nc1 + chlorine (ClCl) -> CN(C)c1cnc(F)nc1Cl + hydrogen chloride (Cl): chlorination of the aromatic ring, -28.8, -27.6
CN(C)c1cnc(F)nc1 + chlorine (ClCl) -> CN(CCl)c1cnc(F)nc1 + hydrogen chloride (Cl): chlorination of a saturated carbon, -32.2, -31.4
CN(C)c1cnc(F)nc1 + nitric acid (O[N+](=O)[O-]) -> CN(C)c1cnc(F)nc1[N+](=O)[O-] + water (O): nitration of the aromatic ring with nitric acid, -22.2, -20.6
CN(C)c1cnc(N(C)C)nc1 + chlorine (ClCl) -> CN(C)c1cnc(N(C)CCl)nc1 + hydrogen chloride (Cl): chlorination of a saturated carbon, -33.0, -31.9
CN(C)c1cnc(N(C)C)nc1 + chlorine (ClCl) -> CN(C)c1ncc(N(C)CCl)cn1 + hydrogen chloride (Cl): chlorination of a saturated carbon, -33.1, -32.6
CN(C)c1cnc(N(C)C)nc1 + nitric acid (O[N+](=O)[O-]) -> CN(C)c1ncc(N(C)C)c([N+](=O)[O-])n1 + water (O): nitration of the aromatic ring with nitric acid, -26.7, -25.8
CN(C)c1cnc(N(C)C)nc1 + chlorine (ClCl) -> CN(C)c1ncc(N(C)C)c(Cl)n1 + hydrogen chloride (Cl): chlorination of the aromatic ring, -31.1, -30.4
CN(C)c1cnc(N)nc1 + nitric acid (O[N+](=O)[O-]) -> CN(C)c1cnc(N)nc1[N+](=O)[O-] + water (O): nitration of the aromatic ring with nitric acid, -25.9, -24.8
CN(C)c1cnc(N)nc1 + chlorine (ClCl) -> CN(CCl)c1cnc(N)nc1 + hydrogen chloride (Cl): chlorination of a saturated carbon, -33.0, -32.5
CN(C)c1cnc(N)nc1 + chlorine (ClCl) -> CN(C)c1cnc(N)nc1Cl + hydrogen chloride (Cl): chlorination of the aromatic ring, -30.6, -29.8
CN(C)c1cnc(O)nc1 + chlorine (ClCl) -> CN(C)c1cnc(O)nc1Cl + hydrogen chloride (Cl): chlorination of the aromatic ring, -28.7, -28.1
CN(C)c1cnc(O)nc1 + nitric acid (O[N+](=O)[O-]) -> CN(C)c1cnc(O)nc1[N+](=O)[O-] + water (O): nitration of the aromatic ring with nitric acid, -24.2, -22.8
CN(C)c1cnc(O)nc1 + chlorine (ClCl) -> CN(CCl)c1cnc(O)nc1 + hydrogen chloride (Cl): chlorination of a saturated carbon, -32.8, -32.2
CN(C)c1cnc(S(C)(=O)=O)nc1 + chlorine (ClCl) -> CN(C)c1cnc(S(C)(=O)=O)nc1Cl + hydrogen chloride (Cl): chlorination of the aromatic ring, -27.7, -26.4
CN(C)c1cnc(S(C)(=O)=O)nc1 + chlorine (ClCl) -> CN(CCl)c1cnc(S(C)(=O)=O)nc1 + hydrogen chloride (Cl): chlorination of a saturated carbon, -31.5, -30.6
CN(C)c1cnc(S(C)(=O)=O)nc1 + chlorine (ClCl) -> CN(C)c1cnc(S(=O)(=O)CCl)nc1 + hydrogen chloride (Cl): chlorination of a saturated carbon, -23.2, -22.5
CN(C)c1cnc(S(C)(=O)=O)nc1 + nitric acid (O[N+](=O)[O-]) -> CN(C)c1cnc(S(C)(=O)=O)nc1[N+](=O)[O-] + water (O): nitration of the aromatic ring with nitric acid, -22.2, -20.4
CN(C)c1ncc(-c2ccccc2)cn1 + nitric acid (O[N+](=O)[O-]) -> CN(C)c1ncc(-c2ccccc2[N+](=O)[O-])cn1 + water (O): nitration of the aromatic ring with nitric acid, -26.0, -24.6
CN(C)c1ncc(-c2ccccc2)cn1 + chlorine (ClCl) -> CN(C)c1ncc(-c2ccc(Cl)cc2)cn1 + hydrogen chloride (Cl): chlorination of the aromatic ring, -29.3, -28.8
CN(C)c1ncc(-c2ccccc2)cn1 + chlorine (ClCl) -> CN(C)c1ncc(-c2ccccc2Cl)cn1 + hydrogen chloride (Cl): chlorination of the aromatic ring, -28.1, -27.4
CN(C)c1ncc(-c2ccccc2)cn1 + chlorine (ClCl) -> CN(CCl)c1ncc(-c2ccccc2)cn1 + hydrogen chloride (Cl): chlorination of a saturated carbon, -32.3, -30.8
CN(C)c1ncc(Br)cn1 + hydrogen chloride (Cl) -> CN(C)c1ncc(Cl)cn1 + hydrogen bromide (Br): exchange of bromine for chlorine, 1.5, 1.5
CN(C)c1ncc(Br)cn1 + chlorine (ClCl) -> CN(CCl)c1ncc(Br)cn1 + hydrogen chloride (Cl): chlorination of a saturated carbon, -31.8, -30.3
CN(C)c1ncc(Br)cn1 + nitric acid (O[N+](=O)[O-]) -> CN(C)c1ncc(Br)c([N+](=O)[O-])n1 + water (O): nitration of the aromatic ring with nitric acid, -24.0, -23.0
CN(C)c1ncc(Br)cn1 + chlorine (ClCl) -> CN(C)c1ncc(Br)c(Cl)n1 + hydrogen chloride (Cl): chlorination of the aromatic ring, -30.0, -29.4